## Conformers (calculated, gas phase, atoms numbered as in the SMILES, hydrogens last, machine-learned potential, ±0.1 kcal/mol)

### CCOc1cn(CCCl)c(N)c1N(C)C

conformer,shape,ΔE (kcal/mol)
1,C1-C2-O3-C4 178°; C2-O3-C4-C5 2°; C5-N6-C7-C8 -85°; N6-C7-C8-Cl9 178°; N6-C10-N11-H26 -177°,0.00
2,C1-C2-O3-C4 179°; C2-O3-C4-C5 -1°; C5-N6-C7-C8 -97°; N6-C7-C8-Cl9 66°; N6-C10-N11-H26 -76°,1.18
3,C1-C2-O3-C4 78°; C2-O3-C4-C5 5°; C5-N6-C7-C8 -85°; N6-C7-C8-Cl9 178°; N6-C10-N11-H26 64°,1.25
4,C1-C2-O3-C4 -175°; C2-O3-C4-C5 -68°; C5-N6-C7-C8 -79°; N6-C7-C8-Cl9 -66°; N6-C10-N11-H26 -70°,1.98

### CC(=O)C[C@H](Br)CS

conformer,shape,ΔE (kcal/mol)
1,C1-C2-C4-C5 -167°; C2-C4-C5-Br6 -173°; C4-C5-C7-S8 52°; C5-C7-S8-H17 64°,0.00
2,C1-C2-C4-C5 -115°; C2-C4-C5-Br6 67°; C4-C5-C7-S8 -60°; C5-C7-S8-H17 83°,0.54
3,C1-C2-C4-C5 151°; C2-C4-C5-Br6 -71°; C4-C5-C7-S8 -65°; C5-C7-S8-H17 -67°,0.74
4,C1-C2-C4-C5 -178°; C2-C4-C5-Br6 -167°; C4-C5-C7-S8 -172°; C5-C7-S8-H17 -66°,1.15
5,C1-C2-C4-C5 143°; C2-C4-C5-Br6 -67°; C4-C5-C7-S8 -68°; C5-C7-S8-H17 81°,1.47

### O=CCC(=O)[C@]12CCCN[C@]1(F)CNCO2

conformer,shape,ΔE (kcal/mol)
1,O1-C2-C3-C4 -123°; C2-C3-C4-O5 -69°; C3-C4-C6-C7 -61°; C4 on C6 axial; O16 on C6 equatorial; F12 on C11 axial; C13 on C11 equatorial; C4 on C6 axial; C7 on C6 equatorial; N10 on C11 equatorial; F12 on C11 axial,0.00
2,O1-C2-C3-C4 132°; C2-C3-C4-O5 51°; C3-C4-C6-C7 -66°; C4 on C6 axial; O16 on C6 equatorial; F12 on C11 axial; C13 on C11 equatorial; C4 on C6 axial; C7 on C6 equatorial; N10 on C11 equatorial; F12 on C11 axial,0.67
3,O1-C2-C3-C4 122°; C2-C3-C4-O5 126°; C3-C4-C6-C7 -49°; C4 on C6 axial; O16 on C6 equatorial; F12 on C11 axial; C13 on C11 equatorial; C4 on C6 axial; C7 on C6 equatorial; N10 on C11 equatorial; F12 on C11 axial,1.14
4,O1-C2-C3-C4 16°; C2-C3-C4-O5 57°; C3-C4-C6-C7 -65°; C4 on C6 axial; O16 on C6 equatorial; F12 on C11 axial; C13 on C11 equatorial; C4 on C6 axial; C7 on C6 equatorial; N10 on C11 equatorial; F12 on C11 axial,1.82
5,O1-C2-C3-C4 132°; C2-C3-C4-O5 53°; C3-C4-C6-C7 92°; C4 on C6 axial; O16 on C6 equatorial; F12 on C11 axial; C13 on C11 equatorial; C4 on C6 axial; C7 on C6 equatorial; N10 on C11 equatorial; F12 on C11 axial,3.40

### CN(/C=C/CO)CC(N)=O

conformer,shape,ΔE (kcal/mol)
1,C1-N2-C3-C4 9°; C3-C4-C5-O6 -113°; C4-C5-O6-H18 51°; C1-N2-C7-C8 -76°; N2-C7-C8-N9 -23°,0.00
2,C1-N2-C3-C4 -149°; C3-C4-C5-O6 -117°; C4-C5-O6-H18 49°; C1-N2-C7-C8 -147°; N2-C7-C8-N9 26°,0.09
3,C1-N2-C3-C4 -2°; C3-C4-C5-O6 -114°; C4-C5-O6-H18 -169°; C1-N2-C7-C8 -69°; N2-C7-C8-N9 -22°,0.46
4,C1-N2-C3-C4 -157°; C3-C4-C5-O6 -118°; C4-C5-O6-H18 55°; C1-N2-C7-C8 72°; N2-C7-C8-N9 26°,0.98

### CN(/C=C\CO)CC(N)=O

conformer,shape,ΔE (kcal/mol)
1,C1-N2-C3-C4 -108°; C3-C4-C5-O6 -13°; C4-C5-O6-H18 27°; C1-N2-C7-C8 171°; N2-C7-C8-N9 -26°; hydrogen bond N9-H···O6 2.02 Å,0.00
2,C1-N2-C3-C4 155°; C3-C4-C5-O6 -20°; C4-C5-O6-H18 4°; C1-N2-C7-C8 -71°; N2-C7-C8-N9 -75°; hydrogen bond N9-H···O6 2.07 Å,0.81
3,C1-N2-C3-C4 19°; C3-C4-C5-O6 65°; C4-C5-O6-H18 45°; C1-N2-C7-C8 -78°; N2-C7-C8-N9 -20°,1.22
4,C1-N2-C3-C4 180°; C3-C4-C5-O6 -89°; C4-C5-O6-H18 -61°; C1-N2-C7-C8 -67°; N2-C7-C8-N9 -105°; hydrogen bond N9-H···O6 1.99 Å,1.56
5,C1-N2-C3-C4 -169°; C3-C4-C5-O6 86°; C4-C5-O6-H18 -123°; C1-N2-C7-C8 -126°; N2-C7-C8-N9 28°; hydrogen bond O6-H···O10 2.15 Å,1.86

### CCCSCCF

conformer,shape,ΔE (kcal/mol)
1,C1-C2-C3-S4 -177°; C2-C3-S4-C5 -62°; C3-S4-C5-C6 -69°; S4-C5-C6-F7 72°,0.00
2,C1-C2-C3-S4 -179°; C2-C3-S4-C5 -174°; C3-S4-C5-C6 -77°; S4-C5-C6-F7 180°,0.06
3,C1-C2-C3-S4 59°; C2-C3-S4-C5 58°; C3-S4-C5-C6 68°; S4-C5-C6-F7 179°,0.08
4,C1-C2-C3-S4 65°; C2-C3-S4-C5 174°; C3-S4-C5-C6 78°; S4-C5-C6-F7 -179°,0.32
5,C1-C2-C3-S4 179°; C2-C3-S4-C5 71°; C3-S4-C5-C6 174°; S4-C5-C6-F7 180°,0.86